# Computed bond strengths (isolated molecules, 298.15 K, ±2 kJ/mol)

## C=Cc1ccc(S)cc1

bond  radicals formed                         bond dissociation enthalpy (kJ/mol)
C-C   vinyl radical, [CH]=C + Sc1cc[c]cc1     488.1
C-S   C=Cc1cc[c]cc1 + sulfanyl radical, [SH]  368.7
C-H   [CH]=Cc1ccc(S)cc1 + hydrogen atom, [H]  464.3
C-H   C=[C]c1ccc(S)cc1 + hydrogen atom, [H]   429.9
C-H   C=Cc1[c]cc(S)cc1 + hydrogen atom, [H]   472.2
C-H   C=Cc1c[c]c(S)cc1 + hydrogen atom, [H]   472.3
S-H   C=Cc1ccc([S])cc1 + hydrogen atom, [H]   331.6

## CP(C)CC(=O)S

bond  radicals formed                        bond dissociation enthalpy (kJ/mol)
C-P   methyl radical, [CH3] + C[P]CC(=O)S    311.9
C-P   C[P]C + [CH2]C(=O)S                    292.3
C-C   [CH2]P(C)C + O=[C]S                    325.4
C-S   CP(C)C[C]=O + sulfanyl radical, [SH]   311.4
C-H   [CH2]P(C)CC(=O)S + hydrogen atom, [H]  408.4
C-H   CP(C)[CH]C(=O)S + hydrogen atom, [H]   374.2
S-H   CP(C)CC(=O)[S] + hydrogen atom, [H]    349.5

## O=C(O)CC1=NCCO1

bond  radicals formed                          bond dissociation enthalpy (kJ/mol)
C-O   O=[C]CC1=NCCO1 + hydroxyl radical, [OH]  465.4
C-C   O=[C]O + [CH2]C1=NCCO1                   356.1
C-C   [CH2]C(=O)O + [C]1=NCCO1                 438.4
O-H   [O]C(=O)CC1=NCCO1 + hydrogen atom, [H]   469.2
C-H   O=C(O)[CH]C1=NCCO1 + hydrogen atom, [H]  375.9
C-H   O=C(O)CC1=N[CH]CO1 + hydrogen atom, [H]  373.2
C-H   O=C(O)CC1=NC[CH]O1 + hydrogen atom, [H]  402.8

## COCCNC(=O)CN

bond  radicals formed                         bond dissociation enthalpy (kJ/mol)
C-O   methyl radical, [CH3] + NCC(=O)NCC[O]   349.5
C-O   methoxy radical, C[O] + [CH2]CNC(=O)CN  365.1
C-C   [CH2]OC + [CH2]NC(=O)CN                 337.5
C-N   [CH2]COC + [NH]C(=O)CN                  414.2
C-N   COCC[NH] + NC[C]=O                      412.3
C-C   COCCN[C]=O + [CH2]N                     343.7
C-N   [CH2]C(=O)NCCOC + amino radical, [NH2]  350.9
C-H   [CH2]OCCNC(=O)CN + hydrogen atom, [H]   403.3
C-H   CO[CH]CNC(=O)CN + hydrogen atom, [H]    401.7
C-H   COC[CH]NC(=O)CN + hydrogen atom, [H]    388.9
N-H   COCC[N]C(=O)CN + hydrogen atom, [H]     460.3
C-H   COCCNC(=O)[CH]N + hydrogen atom, [H]    362.8
N-H   COCCNC(=O)C[NH] + hydrogen atom, [H]    417.3

## C#CC(O)CC(=O)O

bond  radicals formed                          bond dissociation enthalpy (kJ/mol)
C-C   [C]#C + O=C(O)C[CH]O                     493.5
C-O   C#C[CH]CC(=O)O + hydroxyl radical, [OH]  350.7
C-C   C#C[CH]O + [CH2]C(=O)O                   302.2
C-C   C#CC([CH2])O + O=[C]O                    398.3
C-O   C#CC(O)C[C]=O + hydroxyl radical, [OH]   462.0
C-H   [C]#CC(O)CC(=O)O + hydrogen atom, [H]    557.0
C-H   C#C[C](O)CC(=O)O + hydrogen atom, [H]    357.9
O-H   C#CC([O])CC(=O)O + hydrogen atom, [H]    458.1
C-H   C#CC(O)[CH]C(=O)O + hydrogen atom, [H]   407.3
O-H   C#CC(O)CC([O])=O + hydrogen atom, [H]    467.4

## C=CF

bond  radicals formed                             bond dissociation enthalpy (kJ/mol)
C-F   vinyl radical, [CH]=C + fluorine atom, [F]  519.4
C-H   [CH]=CF + hydrogen atom, [H]                482.2
C-H   C=[C]F + hydrogen atom, [H]                 470.3